Heats of reaction (computed, gas phase, 298.15 K, from a machine-learned potential, ±3 kJ/mol):

| reaction | type | ΔH (kJ/mol) |
| --- | --- | --- |
| Fc1nc(Cc2ccccc2)c[nH]1 + ClCl = Fc1nc(Cc2ccccc2Cl)c[nH]1 + Cl | chlorination of the aromatic ring | -123.8 |
| Fc1nc(Cc2ccccc2)c[nH]1 + C = Cc1c[nH]c(F)n1 + Cc1ccccc1 | exchange of groups with methane | 12.5 |
| Fc1nc(Cc2ccccc2)c[nH]1 + ClCl = Fc1nc(C(Cl)c2ccccc2)c[nH]1 + Cl | chlorination of a saturated carbon | -115.2 |
| Fc1nc(Cc2ccccc2)c[nH]1 + ClCl = Fc1nc(Cc2ccccc2)c(Cl)[nH]1 + Cl | chlorination of the aromatic ring | -105.6 |
| O=[N+]([O-])c1cnoc1 + ClCl = O=[N+]([O-])c1cnoc1Cl + Cl | chlorination of the aromatic ring | -98.9 |
| O=[N+]([O-])c1cnoc1 + O[N+](=O)[O-] = O=[N+]([O-])c1conc1[N+](=O)[O-] + O | nitration of the aromatic ring with nitric acid | -55.5 |
| O=[N+]([O-])c1cnoc1 + 3 [H][H] = Nc1cnoc1 + 2 O | reduction of the nitro group with hydrogen | -462.6 |
| O=[N+]([O-])c1cnoc1 + ClCl = O=[N+]([O-])c1conc1Cl + Cl | chlorination of the aromatic ring | -94.1 |
| COC(=O)C1CC(Br)C(=O)O1 + O = CO + O=C1OC(C(=O)O)CC1Br | hydrolysis of the C(=O)-O bond | 24.8 |
| COC(=O)C1CC(Br)C(=O)O1 + C = CC1CC(Br)C(=O)O1 + COC=O | exchange of groups with methane | 11.9 |
| COC(=O)C1CC(Br)C(=O)O1 + ClCl = COC(=O)C1OC(=O)C(Br)C1Cl + Cl | chlorination of a saturated carbon | -112.9 |
| COC(=O)C1CC(Br)C(=O)O1 + Cl = COC(=O)C1CC(Cl)C(=O)O1 + Br | exchange of bromine for chlorine | 9.7 |
| C=CC(S(C)=O)[Si](C)(C)C + Cl = CS(=O)C(CCCl)[Si](C)(C)C | addition of hydrogen chloride to the C=C bond | -50.0 |
| C=CC(S(C)=O)[Si](C)(C)C + O = CS(=O)C(CCO)[Si](C)(C)C | addition of water to the C=C bond | -25.2 |
| C=CC(S(C)=O)[Si](C)(C)C + C = C=CC + CS(=O)C[Si](C)(C)C | exchange of groups with methane | 15.8 |
| C=CC(S(C)=O)[Si](C)(C)C + ClCl = C=CC(Cl)(S(C)=O)[Si](C)(C)C + Cl | chlorination of a saturated carbon | -122.2 |